Computed tautomers (gas phase, 298.15 K, ±0.3 kcal/mol)

tautomer A: tautomer B | ΔH (A to B) (kcal/mol) | ΔG (A to B) (kcal/mol)
COCC(N)=S: COCC(=N)S | 11.1 | 11.3
COCC(N)=S: COC=C(N)S | 14.1 | 13.7
CN(C)CC(=O)CN: CN(C)CC(O)=CN | 3.6 | 4.7
CN(C)CC(=O)CN: CN(C)CC(O)C=N | 6.5 | 7.6
CN(C)CC(=O)CN: CN(C)C=C(O)CN | 6.0 | 6.5
C=CC(C=O)CCl: C=CC(=CO)CCl | 2.8 | 3.5